Relaxed molecules, computed positions (nm). Atoms in the order of the SMILES, hydrogens last

O[C@@H]1O[C@H]1Oc1ccccc1:

Positions:
O1 -0.1151 0.4126 0.0665
C2 -0.0221 0.3158 0.0393
O3 -0.0369 0.2427 -0.0819
C4 -0.0491 0.1734 0.0430
O5 0.0524 0.0878 0.0770
C6 0.0432 -0.0399 0.0259
C7 0.1195 -0.1369 0.0899
C8 0.1165 -0.2675 0.0434
C9 0.0374 -0.3016 -0.0660
C10 -0.0380 -0.2037 -0.1291
C11 -0.0353 -0.0718 -0.0842
H12 -0.2013 0.3811 0.0382
H13 0.0777 0.3518 0.0600
H14 -0.1488 0.1351 0.0630
H15 0.1797 -0.1085 0.1749
H16 0.1757 -0.3430 0.0931
H17 0.0349 -0.4036 -0.1017
H18 -0.0989 -0.2288 -0.2148
H19 -0.0913 0.0046 -0.1361

Bonds of each atom but hydrogen, with their lengths:
O1: C2 0.1370, H12 0.0960
C2: O1 0.1370, O3 0.1423, C4 0.1450, H13 0.1081
O3: C2 0.1423, C4 0.1434
C4: C2 0.1450, O3 0.1434, O5 0.1371, H14 0.1087
O5: C4 0.1371, C6 0.1379
C6: O5 0.1379, C7 0.1390, C11 0.1389
C7: C6 0.1390, C8 0.1387, H15 0.1080
C8: C7 0.1387, C9 0.1392, H16 0.1081
C9: C8 0.1392, C10 0.1387, H17 0.1081
C10: C9 0.1387, C11 0.1394, H18 0.1081
C11: C6 0.1389, C10 0.1394, H19 0.1080

Angles: O1–C2–O3 117°, O1–C2–C4 124°, O3–C2–C4 60°, C2–O3–C4 61°, C2–C4–O3 59°, C2–C4–O5 119°, O3–C4–O5 117°, C4–O5–C6 116°, O5–C6–C7 116°, O5–C6–C11 123°, C7–C6–C11 121°, C6–C7–C8 119°, C7–C8–C9 120°, C8–C9–C10 120°, C9–C10–C11 121°, C6–C11–C10 119°

C[S@@](=O)[C@@H](O)/C=C/C1CCC1:

Positions:
C1 0.0279 0.3068 0.0070
S2 0.2055 0.2887 0.0215
O3 0.2435 0.3588 0.1481
C4 0.2083 0.1113 0.0782
O5 0.1568 0.1109 0.2071
C6 0.1351 0.0209 -0.0139
C7 0.0258 -0.0475 0.0205
C8 -0.0491 -0.1375 -0.0706
C9 -0.2019 -0.1162 -0.0864
C10 -0.2184 -0.2695 -0.0930
C11 -0.0814 -0.2816 -0.0231
H12 0.0096 0.4138 0.0004
H13 -0.0067 0.2564 -0.0829
H14 -0.0190 0.2653 0.0959
H15 0.3158 0.0897 0.0775
H16 0.1900 0.1927 0.2482
H17 0.1761 0.0122 -0.1140
H18 -0.0114 -0.0379 0.1219
H19 -0.0018 -0.1408 -0.1690
H20 -0.2361 -0.0563 -0.1706
H21 -0.2441 -0.0761 0.0057
H22 -0.2135 -0.3051 -0.1958
H23 -0.3048 -0.3137 -0.0441
H24 -0.0137 -0.3610 -0.0539
H25 -0.0927 -0.2839 0.0853

Bonds of each atom but hydrogen, with their lengths:
C1: S2 0.1791, H12 0.1088, H13 0.1087, H14 0.1087
S2: C1 0.1791, O3 0.1496, C4 0.1863
O3: S2 0.1496
C4: S2 0.1863, O5 0.1388, C6 0.1484, H15 0.1097
O5: C4 0.1388, H16 0.0974
C6: C4 0.1484, C7 0.1334, H17 0.1085
C7: C6 0.1334, C8 0.1484, H18 0.1084
C8: C7 0.1484, C9 0.1551, C11 0.1551, H19 0.1092
C9: C8 0.1551, C10 0.1543, H20 0.1088, H21 0.1090
C10: C9 0.1543, C11 0.1543, H22 0.1089, H23 0.1087
C11: C8 0.1551, C10 0.1543, H24 0.1088, H25 0.1090

Angles: C1–S2–O3 106°, C1–S2–C4 98°, O3–S2–C4 101°, S2–C4–O5 106°, S2–C4–C6 113°, O5–C4–C6 113°, C4–C6–C7 124°, C6–C7–C8 124°, C7–C8–C9 118°, C7–C8–C11 119°, C9–C8–C11 87°, C8–C9–C10 88°, C9–C10–C11 88°, C8–C11–C10 88°